Tautomeric equilibria (computed, gas phase, 298.15 K, ±0.5 kcal/mol):

| tautomer A | tautomer B | ΔH (A to B) (kcal/mol) | ΔG (A to B) (kcal/mol) | B at equilibrium (%) |
| --- | --- | --- | --- | --- |
| CC(=O)NC1CC(CO)C(=O)O1 | CC(=O)NC1CC(CO)=C(O)O1 | 24.7 | 23.8 | <1 |
| CC(=O)NC1CC(CO)C(=O)O1 | CC(O)=NC1CC(CO)=C(O)O1 | 34.4 | 34.7 | <1 |
| CC(=O)NC1CC(CO)C(=O)O1 | C=C(O)NC1CC(CO)=C(O)O1 | 49.0 | 49.3 | <1 |
| CC(=O)NC1CC(CO)C(=O)O1 | C=C(O)NC1CC(CO)C(=O)O1 | 24.1 | 24.7 | <1 |
| CC(=O)NC1CC(Cl)C(=O)O1 | CC(O)=NC1CC(Cl)=C(O)O1 | 33.4 | 33.9 | <1 |
| CC(=O)NC1CC(Cl)C(=O)O1 | CC(=O)NC1CC(Cl)=C(O)O1 | 23.6 | 23.0 | <1 |
| CC(=O)NC1CC(Cl)C(=O)O1 | C=C(O)NC1CC(Cl)C(=O)O1 | 22.9 | 23.7 | <1 |
| CC(=O)NC1CC(Cl)C(=O)O1 | C=C(O)NC1CC(Cl)=C(O)O1 | 45.5 | 45.9 | <1 |
| CC(=O)NC1CC(Cl)OC1=O | CC(=O)NC1=C(O)OC(Cl)C1 | 18.8 | 19.6 | <1 |
| CC(=O)NC1CC(Cl)OC1=O | C=C(O)NC1CC(Cl)OC1=O | 24.5 | 25.4 | <1 |
| CC(=O)NC1CC(Cl)OC1=O | CC(O)=NC1CC(Cl)OC1=O | 11.2 | 12.4 | <1 |
| CC(=O)NC1CC(Cl)OC1=O | CC(O)=NC1=C(O)OC(Cl)C1 | 34.3 | 34.9 | <1 |
| CC(=O)NC1CC(F)C(=O)O1 | C=C(O)NC1CC(F)=C(O)O1 | 50.9 | 50.9 | <1 |
| CC(=O)NC1CC(F)C(=O)O1 | C=C(O)NC1CC(F)C(=O)O1 | 25.0 | 25.4 | <1 |
| CC(=O)NC1CC(F)C(=O)O1 | CC(O)=NC1CC(F)=C(O)O1 | 38.5 | 38.5 | <1 |
| CC(=O)NC1CC(F)C(=O)O1 | CC(=O)NC1CC(F)=C(O)O1 | 28.7 | 27.7 | <1 |
| CC(=O)NC1CC(N(C)C)OC1=O | C=C(O)NC1CC(N(C)C)OC1=O | 24.9 | 25.7 | <1 |
| CC(=O)NC1CC(N(C)C)OC1=O | CC(O)=NC1CC(N(C)C)OC1=O | 10.7 | 12.1 | <1 |
| CC(=O)NC1CC(N(C)C)OC1=O | CC(O)=NC1=C(O)OC(N(C)C)C1 | 34.8 | 35.7 | <1 |
| CC(=O)NC1CC(N(C)C)OC1=O | C=C(O)NC1=C(O)OC(N(C)C)C1 | 47.3 | 48.8 | <1 |
| CC(=O)NC1CC(N)C(=O)O1 | C=C(O)NC1CC(N)=C(O)O1 | 47.8 | 47.3 | <1 |
| CC(=O)NC1CC(N)C(=O)O1 | C=C(O)NC1CC(=N)C(O)O1 | 44.8 | 45.0 | <1 |
| CC(=O)NC1CC(N)C(=O)O1 | CC(O)=NC1CC(N)C(=O)O1 | 11.1 | 11.6 | <1 |
| CC(=O)NC1CC(N)C(=O)O1 | CC(O)=NC1CC(=N)C(O)O1 | 29.7 | 30.3 | <1 |
| CC(=O)NC1CC(NC(C)=O)C(=O)O1 | C=C(O)NC1=C(O)OC(NC(C)=O)C1 | 47.7 | 48.0 | <1 |
| CC(=O)NC1CC(NC(C)=O)C(=O)O1 | C=C(O)NC1=C(O)OC(NC(=C)O)C1 | 73.2 | 73.6 | <1 |
| CC(=O)NC1CC(NC(C)=O)C(=O)O1 | CC(O)=NC1=C(O)OC(N=C(C)O)C1 | 45.9 | 46.8 | <1 |
| CC(=O)NC1CC(NC(C)=O)C(=O)O1 | CC(=O)NC1CC(N=C(C)O)=C(O)O1 | 32.8 | 33.5 | <1 |
| CC(=O)NC1CC(O)C(=O)O1 | CC(O)=NC1CC(=O)C(O)O1 | 24.7 | 25.3 | <1 |
| CC(=O)NC1CC(O)C(=O)O1 | CC(O)=NC1C=C(O)C(O)O1 | 31.4 | 32.4 | <1 |
| CC(=O)NC1CC(O)C(=O)O1 | CC(O)=NC1CC(O)C(=O)O1 | 10.7 | 11.7 | <1 |
| CC(=O)NC1CC(O)C(=O)O1 | CC(O)=NC1CC(O)=C(O)O1 | 37.7 | 38.4 | <1 |
| CC(=O)NC1CC(O)OC1=O | C=C(O)NC1CC(O)OC1=O | 25.5 | 25.4 | <1 |
| CC(=O)NC1CC(O)OC1=O | CC(O)=NC1CC(O)OC1=O | 11.9 | 12.1 | <1 |
| CC(=O)NC1CC(O)OC1=O | C=C(O)NC1=C(O)OC(O)C1 | 51.4 | 50.5 | <1 |
| CC(=O)NC1CC(O)OC1=O | CC(=O)NC1=C(O)OC(O)C1 | 20.7 | 20.5 | <1 |
| CC(=O)NC1CC(S(C)(=O)=O)OC1=O | CC(O)=NC1CC(S(C)(=O)=O)OC1=O | 11.2 | 12.0 | <1 |
| CC(=O)NC1CC(S(C)(=O)=O)OC1=O | C=C(O)NC1=C(O)OC(S(C)(=O)=O)C1 | 50.4 | 51.2 | <1 |
| CC(=O)NC1CC(S(C)(=O)=O)OC1=O | CC(O)=NC1=C(O)OC(S(C)(=O)=O)C1 | 32.5 | 33.1 | <1 |
| CC(=O)NC1CC(S(C)(=O)=O)OC1=O | C=C(O)NC1CC(S(C)(=O)=O)OC1=O | 26.9 | 27.6 | <1 |
| CC(=O)NC1CC([N+](=O)[O-])C(=O)O1 | C=C(O)NC1CC([N+](=O)[O-])=C(O)O1 | 35.7 | 37.2 | <1 |
| CC(=O)NC1CC([N+](=O)[O-])C(=O)O1 | C=C(O)NC1CC(=[N+]([O-])O)C(=O)O1 | 32.4 | 33.7 | <1 |
| CC(=O)NC1CC([N+](=O)[O-])C(=O)O1 | CC(=O)NC1CC([N+](=O)[O-])=C(O)O1 | 11.9 | 12.8 | <1 |
| CC(=O)NC1CC([N+](=O)[O-])C(=O)O1 | CC(=O)NC1CC(=[N+]([O-])O)C(=O)O1 | 6.1 | 7.1 | <1 |